Calculated effects of one substituent (isolated molecules, 298.15 K, ±2 kJ/mol)

Bond dissociation enthalpy:

substituent,molecule,product,bond dissociation enthalpy (kJ/mol)
dimethylamino,CN(C)C(CS(C)(=O)=O)N=O,CN(C)[C](CS(C)(=O)=O)N=O + [H],273.1
2-thienyl,CS(=O)(=O)CC(N=O)c1cccs1,CS(=O)(=O)C[C](N=O)c1cccs1 + [H],279.8
methylsulfonyl,CS(=O)(=O)CC(N=O)S(C)(=O)=O,CS(=O)(=O)C[C](N=O)S(C)(=O)=O + [H],293.2
hydroxy,CS(=O)(=O)CC(O)N=O,CS(=O)(=O)C[C](O)N=O + [H],293.3
trifluoromethyl,CS(=O)(=O)CC(N=O)C(F)(F)F,CS(=O)(=O)C[C](N=O)C(F)(F)F + [H],296.2
H,CS(=O)(=O)CCN=O,CS(=O)(=O)C[CH]N=O + [H],299.2

Loss of carbon dioxide:

substituent,molecule,product,reaction enthalpy (kJ/mol)
bromo,CC(C)C(CBr)C(=O)O,CC(C)CCBr + O=C=O,-31.7
H,CC(C)C(C)C(=O)O,CCC(C)C + O=C=O,-25.0
ethyl,CCCC(C(=O)O)C(C)C,CCCCC(C)C + O=C=O,-24.2
aminomethyl,CC(C)C(CCN)C(=O)O,CC(C)CCCN + O=C=O,-24.2
2-oxopropyl,CC(=O)CCC(C(=O)O)C(C)C,CC(=O)CCCC(C)C + O=C=O,-22.3
dimethylamino,CC(C)C(CN(C)C)C(=O)O,CC(C)CCN(C)C + O=C=O,-18.8

Proton affinity:

substituent,molecule,product,proton affinity (kJ/mol)
chloro,NCc1ncccc1Cl,NCc1[nH+]cccc1Cl,962.9
carboxy,NCc1ncccc1C(=O)O,NCc1[nH+]cccc1C(=O)O,963.1
carboxymethyl,NCc1ncccc1CC(=O)O,NCc1[nH+]cccc1CC(=O)O,976.4
amino,NCc1ncccc1N,NCc1[nH+]cccc1N,986.3
vinyl,C=Cc1cccnc1CN,C=Cc1ccc[nH+]c1CN,989.0
methylthio,CSc1cccnc1CN,CSc1ccc[nH+]c1CN,992.2
cyclopropyl,NCc1ncccc1C1CC1,NCc1[nH+]cccc1C1CC1,997.0
dimethylamino,CN(C)c1cccnc1CN,CN(C)c1ccc[nH+]c1CN,1000.1